Reaction enthalpies from bond strengths, computed (gas phase, 298.15 K, bond dissociation enthalpies in kcal/mol, ±0.6 kcal/mol)

NC(=O)c1ccccc1OC(F)(F)F + methane (C) -> CC(F)(F)F + NC(=O)c1ccccc1O: ΔH -11.9 kcal/mol
  broken: C-O in NC(=O)c1ccccc1OC(F)(F)F 77.1, C-H in methane (C) 104.7
  formed: C-C in CC(F)(F)F 102.9, O-H in NC(=O)c1ccccc1O 90.8